Calculated heats of reaction (isolated molecules, 298.15 K, machine-learned potential, ±3 kJ/mol)

reaction	type	ΔH (kJ/mol)	ΔG (kJ/mol)
CCNC(=O)CO + methylamine (CN) ⇌ NCCNC(=O)CO + methane (C)	reverse of the exchange of groups with methane	-27.4	-17.5
NCCN + O=C(O)CO ⇌ NCCNC(=O)CO + water (O)	reverse of the hydrolysis of the C(=O)-N bond	-36.5	-31.6
CC(=O)NCCN + COC(F)(F)F ⇌ NCCNC(=O)COC(F)(F)F + methane (C)	reverse of the exchange of groups with methane	-13.9	-0.3
NC(Cl)CNC(=O)COC(F)(F)F + hydrogen chloride (Cl) ⇌ NCCNC(=O)COC(F)(F)F + chlorine (ClCl)	reverse of the chlorination of a saturated carbon	144.8	140.7
NCCNC(=O)CO + water (O) ⇌ NCCNC(=O)COO + hydrogen ([H][H])	reverse of the reduction of the hydroperoxide with hydrogen	322.6	340.2
NCCNC(=O)CO + dimethyl sulfoxide (CS(C)=O) ⇌ NCCNC(=O)COO + dimethyl sulfide (CSC)	reverse of the oxidation of dimethyl sulfide by the hydroperoxide	195.0	201.8